## Calculated geometry (isolated molecules, Å, at the energy minimum)

30
C8H15BO4S2
H -0.2792 -1.2675 -3.3408
H 0.7602 3.2088 -1.3271
H 3.1381 0.5814 1.4851
H -2.5973 -0.4019 -0.2717
O 0.1618 -1.9527 2.3106
H 0.8362 -0.4579 -1.2681
C 1.0040 0.5228 1.2604
O -2.7495 -0.0278 0.6041
H 0.1195 -2.8899 2.5046
C 2.3955 -0.0440 0.9941
O -1.1592 -0.8614 -1.5210
H 1.7905 1.7760 -1.3814
H -2.4962 0.9161 2.7838
C -0.3213 1.3295 -1.3604
B -1.5735 0.1758 1.2619
S 0.9188 2.2917 0.8334
H 0.8754 -2.1546 0.3693
H 2.6401 -0.0729 -0.0678
O -1.5993 0.7192 2.5048
C 0.0018 -1.7755 0.9119
H -0.8749 -2.3150 0.5476
C -1.0531 -0.6322 -2.9086
H 0.8365 0.5324 2.3368
S -0.5796 1.1314 -3.1510
H -1.2261 1.7479 -0.9190
H -2.0160 -0.8368 -3.3653
C 0.8657 2.1850 -0.9730
C -0.1294 -0.1009 -0.8827
C -0.1703 -0.2744 0.6329
H 2.4806 -1.0525 1.3966

Structure: C[C@H]1SC[C@H]2SCO[C@@H]2[C@]1(CO)B(O)O